## Electron affinities of radicals (computed, isolated molecules, 298.15 K, from a machine-learned potential, ±0.5 kcal/mol)

radical: anion, electron affinity (kcal/mol)
O=C1[CH]C(C(F)(F)F)CN1Br: O=C1[CH-]C(C(F)(F)F)CN1Br, 58.4